Calculated conformers (gas phase, atoms numbered as in the SMILES, hydrogens last, ±0.004 eV)

C=CC/C=C\C#CC:

conformer	shape	energy above the lowest (eV)
1	C1-C2-C3-C4 115°; C2-C3-C4-C5 115°	0.000
2	C1-C2-C3-C4 116°; C2-C3-C4-C5 115°	0.000
3	C1-C2-C3-C4 -9°; C2-C3-C4-C5 116°	0.010
4	C1-C2-C3-C4 -10°; C2-C3-C4-C5 116°	0.010
5	C1-C2-C3-C4 116°; C2-C3-C4-C5 -117°	0.023

C=CC/C=C/C#N:

conformer	shape	energy above the lowest (eV)
1	C1-C2-C3-C4 114°; C2-C3-C4-C5 -10°	0.000
2	C1-C2-C3-C4 116°; C2-C3-C4-C5 117°	0.010
3	C1-C2-C3-C4 -11°; C2-C3-C4-C5 117°	0.013
4	C1-C2-C3-C4 -120°; C2-C3-C4-C5 122°	0.025

C=CC/C=C/C(F)F:

conformer	shape	energy above the lowest (eV)
1	C1-C2-C3-C4 117°; C2-C3-C4-C5 117°; C4-C5-C6-F7 122°	0.000
2	C1-C2-C3-C4 115°; C2-C3-C4-C5 -7°; C4-C5-C6-F7 -120°	0.002
3	C1-C2-C3-C4 -10°; C2-C3-C4-C5 117°; C4-C5-C6-F7 120°	0.007
4	C1-C2-C3-C4 -119°; C2-C3-C4-C5 121°; C4-C5-C6-F7 121°	0.020
5	C1-C2-C3-C4 115°; C2-C3-C4-C5 -10°; C4-C5-C6-F7 5°	0.033

C=CC/C=C\C(F)F:

conformer	shape	energy above the lowest (eV)
1	C1-C2-C3-C4 12°; C2-C3-C4-C5 -111°; C4-C5-C6-F7 131°	0.000
2	C1-C2-C3-C4 -116°; C2-C3-C4-C5 -116°; C4-C5-C6-F7 124°	0.003
3	C1-C2-C3-C4 124°; C2-C3-C4-C5 -120°; C4-C5-C6-F7 124°	0.020

C=CC/C=C/C(N)=O:

conformer	shape	energy above the lowest (eV)
1	C1-C2-C3-C4 -117°; C2-C3-C4-C5 8°; C4-C5-C6-N7 -180°; C5-C6-N7-H16 8°	0.000
2	C1-C2-C3-C4 -9°; C2-C3-C4-C5 117°; C4-C5-C6-N7 180°; C5-C6-N7-H16 -5°	0.012
3	C1-C2-C3-C4 117°; C2-C3-C4-C5 117°; C4-C5-C6-N7 179°; C5-C6-N7-H16 -9°	0.015
4	C1-C2-C3-C4 121°; C2-C3-C4-C5 -119°; C4-C5-C6-N7 -177°; C5-C6-N7-H16 10°	0.023

C=CC/C=C\C(N)=O:

conformer	shape	energy above the lowest (eV)
1	C1-C2-C3-C4 114°; C2-C3-C4-C5 92°; C4-C5-C6-N7 166°; C5-C6-N7-H16 -13°	0.000
2	C1-C2-C3-C4 -14°; C2-C3-C4-C5 124°; C4-C5-C6-N7 -170°; C5-C6-N7-H16 12°	0.024
3	C1-C2-C3-C4 123°; C2-C3-C4-C5 -126°; C4-C5-C6-N7 171°; C5-C6-N7-H16 -11°	0.030
4	C1-C2-C3-C4 -128°; C2-C3-C4-C5 98°; C4-C5-C6-N7 -36°; C5-C6-N7-H16 -17°	0.044
5	C1-C2-C3-C4 117°; C2-C3-C4-C5 126°; C4-C5-C6-N7 45°; C5-C6-N7-H16 170°	0.100